# Computed bond dissociation enthalpy by substituent (isolated molecules, 298.15 K, ±0.4 kcal/mol)

substituent: molecule; product; bond dissociation enthalpy (kcal/mol)
H: CC(CF)N=O; C[C](CF)N=O + [H]; 71.0
trifluoromethyl: O=NC(CF)CC(F)(F)F; O=N[C](CF)CC(F)(F)F + [H]; 68.8
4-chlorophenyl: O=NC(CF)Cc1ccc(Cl)cc1; O=N[C](CF)Cc1ccc(Cl)cc1 + [H]; 68.9
4-fluorophenyl: O=NC(CF)Cc1ccc(F)cc1; O=N[C](CF)Cc1ccc(F)cc1 + [H]; 68.7
fluoromethyl: O=NC(CF)CCF; O=N[C](CF)CCF + [H]; 70.1